Calculated bond dissociation enthalpies (gas phase, 298.15 K, ±0.5 kcal/mol)

**NCN1CCN(CO)CC1**

bond: radicals formed, bond dissociation enthalpy (kcal/mol)
C-N: [NH2] + [CH2]N1CCN(CO)CC1, 80.8
C-N: [CH2]N + OCN1CC[N]CC1, 77.3
C-N: NCN1CC[N]CC1 + [CH2]O, 82.8
C-O: [CH2]N1CCN(CN)CC1 + [OH], 90.6
N-H: [NH]CN1CCN(CO)CC1 + [H], 101.1
C-H: N[CH]N1CCN(CO)CC1 + [H], 92.4
C-H: NCN1[CH]CN(CO)CC1 + [H], 92.6
C-H: NCN1C[CH]N(CO)CC1 + [H], 94.0
C-H: NCN1CCN([CH]O)CC1 + [H], 95.1
O-H: NCN1CCN(C[O])CC1 + [H], 105.4

**CS(=O)(=O)c1cc(Cl)nnn1**

C-S: [CH3] + O=[S](=O)c1cc(Cl)nnn1, 75.2
C-S: C[S](=O)=O + Clc1c[c]nnn1, 73.7
C-Cl: CS(=O)(=O)c1c[c]nnn1 + [Cl], 91.4
C-H: [CH2]S(=O)(=O)c1cc(Cl)nnn1 + [H], 105.0
C-H: CS(=O)(=O)c1[c]c(Cl)nnn1 + [H], 115.6

**Nc1c[nH]c(NO)c1**

C-N: [NH2] + ONc1c[c]c[nH]1, 105.5
C-N: Nc1c[c][nH]c1 + [NH]O, 90.0
N-O: [NH]c1cc(N)c[nH]1 + [OH], 36.4
N-H: [NH]c1c[nH]c(NO)c1 + [H], 84.7
C-H: Nc1[c][nH]c(NO)c1 + [H], 110.7
N-H: NC1=C[N]C(NO)=C1 + [H], 75.9
N-H: Nc1c[nH]c([N]O)c1 + [H], 66.8
O-H: Nc1c[nH]c(N[O])c1 + [H], 69.5
C-H: Nc1[c]c(NO)[nH]c1 + [H], 120.0